Conformers, computed (gas phase, atoms numbered as in the SMILES, hydrogens last, ±0.1 kcal/mol):

C#CC(=N)CC1CCC1

conformer	shape	relative energy (kcal/mol)
1	C2-C3-C5-C6 -65°; C3-C5-C6-C7 -67°	0.00
2	C2-C3-C5-C6 -72°; C3-C5-C6-C7 72°	0.49
3	C2-C3-C5-C6 -87°; C3-C5-C6-C7 50°	1.41
4	C2-C3-C5-C6 -67°; C3-C5-C6-C7 -67°	1.68
5	C2-C3-C5-C6 -83°; C3-C5-C6-C7 53°	2.19

C#CC(=N)C[C@H]1CO1

conformer	shape	relative energy (kcal/mol)
1	C2-C3-C5-C6 -69°; C3-C5-C6-C7 90°	0.00
2	C2-C3-C5-C6 65°; C3-C5-C6-C7 95°	0.20
3	C2-C3-C5-C6 -55°; C3-C5-C6-C7 -143°	0.47
4	C2-C3-C5-C6 -87°; C3-C5-C6-C7 -38°	0.82
5	C2-C3-C5-C6 -166°; C3-C5-C6-C7 -143°	1.40

C#CC(=N)CCC

conformer	shape	relative energy (kcal/mol)
1	C2-C3-C5-C6 -59°; C3-C5-C6-C7 -62°	0.00
2	C2-C3-C5-C6 66°; C3-C5-C6-C7 -179°	0.08
3	C2-C3-C5-C6 -96°; C3-C5-C6-C7 63°	1.23
4	C2-C3-C5-C6 -62°; C3-C5-C6-C7 -62°	1.54
5	C2-C3-C5-C6 -64°; C3-C5-C6-C7 178°	1.82

C#CC(=N)CCN

conformer	shape	relative energy (kcal/mol)
1	C2-C3-C5-C6 -180°; C3-C5-C6-N7 68°; C5-C6-N7-H14 170°	0.00
2	C2-C3-C5-C6 69°; C3-C5-C6-N7 64°; C5-C6-N7-H14 -60°	1.12
3	C2-C3-C5-C6 -55°; C3-C5-C6-N7 -56°; C5-C6-N7-H14 -62°	1.65
4	C2-C3-C5-C6 -69°; C3-C5-C6-N7 178°; C5-C6-N7-H14 59°	1.84

C#CC(=N)CP(C)C

conformer	shape	relative energy (kcal/mol)
1	C2-C3-C5-P6 -90°; C3-C5-P6-C7 -57°	0.00
2	C2-C3-C5-P6 -75°; C3-C5-P6-C7 -175°	0.19
3	C2-C3-C5-P6 -79°; C3-C5-P6-C7 -177°	1.25
4	C2-C3-C5-P6 -91°; C3-C5-P6-C7 -52°	1.55
5	C2-C3-C5-P6 -158°; C3-C5-P6-C7 179°	2.59

C#CC(=N)CSC

conformer	shape	relative energy (kcal/mol)
1	C2-C3-C5-S6 -73°; C3-C5-S6-C7 -68°	0.00
2	C2-C3-C5-S6 170°; C3-C5-S6-C7 -74°	0.86
3	C2-C3-C5-S6 -68°; C3-C5-S6-C7 91°	1.65
4	C2-C3-C5-S6 -72°; C3-C5-S6-C7 -65°	2.23
5	C2-C3-C5-S6 65°; C3-C5-S6-C7 -175°	2.66